**Electron affinities of radicals (calculated, isolated molecules, 298.15 K, ±0.4 kcal/mol)**

radical: anion, electron affinity (kcal/mol)
- C[C](CO)C(N)=O: C[C-](CO)C(N)=O, 38.2
- CC(CO)C([NH])=O: CC(CO)C([NH-])=O, 76.8
- CC(C[O])C1CO1: CC(C[O-])C1CO1, 47.6
- CC([CH]C(=O)O)CO: CC([CH-]C(=O)O)CO, 44.9
- CC(CO)CC([O])=O: CC(CO)CC(=O)[O-], 88.2